## Bond lengths and angles, calculated (isolated molecules, atoms numbered as in the SMILES, hydrogens last)

### CN(C1CCCC1)[C@H]1CCC[C@H]2CNCC[C@H]21

bond	length (Å)
C1-N2	1.456
N2-C3	1.467
C3-C4	1.550
C4-C5	1.529
C5-C6	1.528
C6-C7	1.530
N2-C8	1.470
C8-C9	1.529
C9-C10	1.526
C10-C11	1.521
C11-C12	1.524
C12-C13	1.525
C13-N14	1.457
N14-C15	1.458
C15-C16	1.520
C16-C17	1.529
C7-C3	1.550
C17-C8	1.540
C17-C12	1.537
C1-H18	1.088
C1-H19	1.087
C1-H20	1.100
C3-H21	1.086
C4-H22	1.092
C4-H23	1.090
C5-H24	1.089
C5-H25	1.093
C6-H26	1.093
C6-H27	1.089
C7-H28	1.088
C7-H29	1.091
C8-H30	1.108
C9-H31	1.089
C9-H32	1.093
C10-H33	1.095
C10-H34	1.091
C11-H35	1.093
C11-H36	1.091
C12-H37	1.097
C13-H38	1.091
C13-H39	1.102
N14-H40	1.010
C15-H41	1.103
C15-H42	1.090
C16-H43	1.090
C16-H44	1.091
C17-H45	1.095

angle	value (degrees)
C1-N2-C3	112.4
C1-N2-C8	110.4
C3-N2-C8	113.9
N2-C3-C4	116.1
N2-C3-C7	112.9
C4-C3-C7	105.1
C3-C4-C5	105.0
C4-C5-C6	102.9
C5-C6-C7	102.9
C6-C7-C3	106.1
N2-C8-C9	112.8
N2-C8-C17	110.1
C9-C8-C17	110.7
C8-C9-C10	111.5

### C=CC(=C)/C=C/CCO

bond	length (Å)
C1=C2	1.334
C2-C3	1.474
C3=C4	1.344
C3-C5	1.464
C5=C6	1.340
C6-C7	1.495
C7-C8	1.526
C8-O9	1.415
C1-H10	1.081
C1-H11	1.080
C2-H12	1.084
C4-H13	1.080
C4-H14	1.081
C5-H15	1.086
C6-H16	1.086
C7-H17	1.091
C7-H18	1.092
C8-H19	1.095
C8-H20	1.088
O9-H21	0.961

angle	value (degrees)
C1-C2-C3	124.1
C2-C3-C4	121.2
C2-C3-C5	118.8
C4-C3-C5	120.1
C3-C5-C6	125.3
C5-C6-C7	123.9
C6-C7-C8	110.9
C7-C8-O9	111.9

### C=CC(=C)/C=C\CCO

bond	length (Å)
C1=C2	1.338
C2-C3	1.464
C3=C4	1.342
C3-C5	1.479
C5=C6	1.339
C6-C7	1.497
C7-C8	1.526
C8-O9	1.415
C1-H10	1.082
C1-H11	1.079
C2-H12	1.084
C4-H13	1.082
C4-H14	1.080
C5-H15	1.085
C6-H16	1.085
C7-H17	1.088
C7-H18	1.092
C8-H19	1.096
C8-H20	1.088
O9-H21	0.962

angle	value (degrees)
C1-C2-C3	124.7
C2-C3-C4	120.3
C2-C3-C5	117.7
C4-C3-C5	121.9
C3-C5-C6	126.0
C5-C6-C7	126.9
C6-C7-C8	110.2
C7-C8-O9	112.0

### CCc1cc(SC)cc(OC)c1C(F)(F)F

bond	length (Å)
C1-C2	1.528
C2-C3	1.512
C3:C4	1.402
C4:C5	1.385
C5-S6	1.755
S6-C7	1.795
C5:C8	1.398
C8:C9	1.384
C9-O10	1.351
O10-C11	1.415
C9:C12	1.414
C12-C13	1.507
C13-F14	1.339
C13-F15	1.340
C13-F16	1.339
C12:C3	1.397
C1-H17	1.088
C1-H18	1.090
C1-H19	1.089
C2-H20	1.090
C2-H21	1.085
C4-H22	1.079
C7-H23	1.087
C7-H24	1.087
C7-H25	1.087
C8-H26	1.079
C11-H27	1.091
C11-H28	1.091
C11-H29	1.084

angle	value (degrees)
C1-C2-C3	112.0
C2-C3-C4	115.6
C2-C3-C12	125.5
C4-C3-C12	118.9
C3-C4-C5	121.7
C4-C5-S6	124.4
C4-C5-C8	119.6
S6-C5-C8	116.0
C5-S6-C7	102.8
C5-C8-C9	119.5
C8-C9-O10	122.9
C8-C9-C12	121.1
O10-C9-C12	116.0
C9-O10-C11	117.8